**Bonds broken and formed, calculated (gas phase, 298.15 K, bond dissociation enthalpies in kcal/mol, ±0.5 kcal/mol)**

O=NCCC(F)(F)F + ClCl -> O=NCC(Cl)C(F)(F)F + Cl
Broken: C-H in O=NCCC(F)(F)F 102.9, Cl-Cl in ClCl 57.8
Formed: C-Cl in O=NCC(Cl)C(F)(F)F 80.7, H-Cl in Cl 103.0
ΔH = 160.7 - 183.7 = -23.0 kcal/mol